Tautomers, computed (isolated molecules, 298.15 K, machine-learned potential, ±3 kJ/mol)

tautomer A: tautomer B, ΔH (A to B) (kJ/mol), ΔG (A to B) (kJ/mol)
CCc1cccc(C(=O)OC=C(C)O)c1: CCc1cccc(C(=O)OCC(C)=O)c1, -36.7, -36.3
C=C(O)COC(=O)c1cccc(CC)c1: CCc1cccc(C(=O)OCC(C)=O)c1, -38.7, -42.2